Calculated bonds broken and formed (isolated molecules, 298.15 K, bond dissociation enthalpies in kJ/mol, from a machine-learned potential, ±3 kJ/mol)

NC(=O)CC(=O)c1cccc(F)c1 + OO (hydrogen peroxide) -> NO (hydroxylamine) + O=C(O)CC(=O)c1cccc(F)c1
Broken: N-C in NC(=O)CC(=O)c1cccc(F)c1 424, O-O in OO (hydrogen peroxide) 210
Formed: N-O in NO (hydroxylamine) 266, C-O in O=C(O)CC(=O)c1cccc(F)c1 457
ΔH = 634 - 723 = -89 kJ/mol

NC(=O)c1cccc(C(=O)CF)c1 + ClCl (chlorine) -> NC(=O)Cl + O=C(CF)c1cccc(Cl)c1
Broken: C-C in NC(=O)c1cccc(C(=O)CF)c1 422, Cl-Cl in ClCl (chlorine) 242
Formed: C-Cl in NC(=O)Cl 353, C-Cl in O=C(CF)c1cccc(Cl)c1 404
ΔH = 664 - 757 = -93 kJ/mol